## Calculated conformers (gas phase, atoms numbered as in the SMILES, hydrogens last, machine-learned potential, ±0.4 kJ/mol)

### C=C(C(=O)OCN(N)C(N)=O)c1ncc(C(C)(C)C)cn1

conformer: shape | ΔE (kJ/mol)
1: C1-C2-C3-O4 41°; C2-C3-O5-C6 -168°; C3-O5-C6-N7 75°; O5-C6-N7-N8 72°; C6-N7-N8-H26 150°; hydrogen bond N10-H···O4 2.00 Å | 0.00
2: C1-C2-C3-O4 140°; C2-C3-O5-C6 177°; C3-O5-C6-N7 -70°; O5-C6-N7-N8 97°; C6-N7-N8-H26 -45°; hydrogen bond N8-H···O4 2.04 Å | 2.54
3: C1-C2-C3-O4 -142°; C2-C3-O5-C6 -174°; C3-O5-C6-N7 81°; O5-C6-N7-N8 84°; C6-N7-N8-H26 129°; hydrogen bond N10-H···O4 1.95 Å | 4.00
4: C1-C2-C3-O4 36°; C2-C3-O5-C6 -171°; C3-O5-C6-N7 165°; O5-C6-N7-N8 99°; C6-N7-N8-H26 -114°; hydrogen bond N10-H···N21 2.21 Å | 4.64
5: C1-C2-C3-O4 37°; C2-C3-O5-C6 -171°; C3-O5-C6-N7 166°; O5-C6-N7-N8 98°; C6-N7-N8-H26 133°; hydrogen bond N10-H···N13 2.22 Å | 5.00

### Cc1nccc(CN)n1

1: C5-C6-C7-N8 135°; C6-C7-N8-H17 -64° | 0.00
2: C5-C6-C7-N8 -16°; C6-C7-N8-H17 -74° | 0.33
3: C5-C6-C7-N8 -18°; C6-C7-N8-H17 -75° | 0.33
4: C5-C6-C7-N8 16°; C6-C7-N8-H17 74° | 0.34

18
Cc1nccc(CN)n1 conformer 1, 0.00 kJ/mol
C -2.3370 -0.8587 1.3032
C -1.1891 0.0002 0.8775
N -0.9655 1.1141 1.5858
C 0.0727 1.8556 1.2011
C 0.8836 1.5098 0.1323
C 0.5744 0.3323 -0.5360
C 1.3682 -0.1628 -1.7209
N 1.6969 -1.5797 -1.6911
N -0.4636 -0.4217 -0.1623
H -2.7511 -1.3851 0.4484
H -3.0983 -0.2541 1.7865
H -1.9877 -1.6022 2.0204
H 0.2581 2.7552 1.7744
H 1.7210 2.1245 -0.1632
H 0.7802 0.0302 -2.6199
H 2.2865 0.4163 -1.8103
H 2.3042 -1.7718 -0.9045
H 0.8464 -2.1021 -1.5215

18
Cc1nccc(CN)n1 conformer 2, 0.33 kJ/mol
C 0.2493 3.0671 -0.1658
C 0.4963 1.6146 0.0939
N 1.7176 1.2659 0.5149
C 1.9191 -0.0379 0.7092
C 0.9382 -0.9924 0.4942
C -0.2935 -0.5261 0.0539
C -1.4614 -1.4360 -0.2169
N -1.0562 -2.8321 -0.3193
N -0.5157 0.7759 -0.1472
H 0.4503 3.2854 -1.2151
H 0.9111 3.6776 0.4408
H -0.7898 3.3126 0.0329
H 2.9067 -0.3222 1.0499
H 1.1053 -2.0442 0.6617
H -2.1528 -1.3415 0.6219
H -1.9791 -1.0420 -1.0953
H -0.5757 -2.9948 -1.1946
H -1.8698 -3.4300 -0.3190

18
Cc1nccc(CN)n1 conformer 3, 0.33 kJ/mol
C 1.2371 -0.2686 2.8113
C 1.0187 -0.1572 1.3353
N 2.1136 -0.0518 0.5709
C 1.9043 0.0487 -0.7403
C 0.6370 0.0479 -1.3039
C -0.4305 -0.0610 -0.4253
C -1.8642 -0.0954 -0.8820
N -2.0213 0.4182 -2.2370
N -0.2417 -0.1621 0.8959
H 1.7196 0.6346 3.1821
H 1.9027 -1.1024 3.0257
H 0.2896 -0.4098 3.3206
H 2.7879 0.1323 -1.3606
H 0.4746 0.1238 -2.3671
H -2.1846 -1.1388 -0.8742
H -2.4576 0.4198 -0.1222
H -1.9439 1.4267 -2.2414
H -2.9415 0.1951 -2.5876

18
Cc1nccc(CN)n1 conformer 4, 0.34 kJ/mol
C 0.9334 -2.4059 1.6870
C 0.8855 -1.1766 0.8353
N 2.0509 -0.6591 0.4327
C 1.9744 0.4492 -0.3068
C 0.7723 1.0436 -0.6514
C -0.3811 0.4229 -0.1876
C -1.7617 0.9539 -0.4668
N -1.7649 1.9358 -1.5438
N -0.3262 -0.6870 0.5526
H 0.1634 -3.1068 1.3745
H 0.7339 -2.1399 2.7251
H 1.9137 -2.8672 1.6263
H 2.9169 0.8718 -0.6316
H 0.7187 1.9419 -1.2448
H -2.4129 0.0911 -0.6299
H -2.1135 1.4430 0.4430
H -1.6483 1.4767 -2.4378
H -2.6543 2.4125 -1.5758